Calculated enthalpies of isomers (isolated molecules, 298.15 K):

C6H11NO3S (±0.5 kcal/mol):

isomer                        ΔH relative to the lowest isomer listed (kcal/mol)
CS(=O)(=O)[C@@H]1CCN(C=O)C1   0.0
CC(=O)CC(=N)CS(C)(=O)=O       7.2
O=CCS(=O)(=O)NCC1CC1          30.6
C#CC[C@@](N)(O)CS(C)(=O)=O    35.0
COC(C#N)(C[S@@](C)=O)OC       44.2
C=C(C)[C@@H](CS(C)(=O)=O)N=O  66.9

C8H5N5O (±0.6 kcal/mol):

isomer                    ΔH relative to the lowest isomer listed (kcal/mol)
N#Cc1cnc(Oc2ncc[nH]2)nc1  0.0
N#COc1nnc2ccc(N)cc2n1     23.0
O=C(c1cnccn1)c1nccnn1     31.3
O=C(c1ccnnn1)c1ncccn1     42.3

C11H15PS (±0.2 kcal/mol):

isomer                            ΔH relative to the lowest isomer listed (kcal/mol)
CP(C)[C@@H]1C[C@H]1/C=C/c1cccs1   0.0
CP(C)[C@@H]1C[C@@H]1/C=C/c1cccs1  0.7
CP(C)[C@@H]1C[C@H]1/C=C\c1cccs1   1.1
CP(C)[C@@H]1C[C@@H]1/C=C\c1cccs1  1.4

C9H14S (±0.2 kcal/mol):

isomer                    ΔH relative to the lowest isomer listed (kcal/mol)
C#C[C@H]1CC[C@H](SC)CC1   0.0
C#C[C@H]1CC[C@@H](SC)CC1  0.8

C14H15ClO2S (±0.8 kcal/mol):

isomer                         ΔH relative to the lowest isomer listed (kcal/mol)
COC(Cc1cccs1)(OC)c1ccc(Cl)cc1  0.0
COC(Cc1ccc(Cl)cc1)(OC)c1cccs1  0.6

C8H8F2 (±0.2 kcal/mol):

isomer               ΔH relative to the lowest isomer listed (kcal/mol)
C=C(C#CC)/C=C/C(F)F  0.0
C=C(C#CC)/C=C\C(F)F  3.7

C9H13N5O4 (±0.8 kcal/mol):

isomer                                             ΔH relative to the lowest isomer listed (kcal/mol)
O=C(Nc1n[nH]nc1CCO)N[C@@H]1C[C@@H]2O[C@@H]2O1      0.0
C[C@@]1([N+](=O)[O-])CCC[C@H](OC(=O)c2nn[nH]n2)C1  43.9
COc1c(OCc2nnn(C(C)C)n2)noc1O                       56.2
CO[C@@]1(C(=O)c2cnnnc2)C[C@H](NN)OCO1              62.7
C#CON[C@@H](O)CO[C@H](NC(C)=O)c1ncn[nH]1           62.9

C9H11NS (±0.5 kcal/mol):

isomer                  ΔH relative to the lowest isomer listed (kcal/mol)
S/C=N/CCc1ccccc1        0.0
C=CCN/C=C\c1cccs1       21.6
C(=N\CC1CC1)/c1cccs1    24.5
C=CN[C@@H](C=C)c1cccs1  25.1